**Heats of reaction (computed, gas phase, 298.15 K, from a machine-learned potential, ±3 kJ/mol)**

{"reaction": "Nc1ccc(CO)cc1 → Nc1ccc(C=O)cc1 + hydrogen ([H][H])", "type": "loss of hydrogen from the alcohol", "delta_h_kj_per_mol": 50}
{"reaction": "Nc1ccc(CO)cc1 + nitric acid (O[N+](=O)[O-]) → Nc1ccc(CO)cc1[N+](=O)[O-] + water (O)", "type": "nitration of the aromatic ring with nitric acid", "delta_h_kj_per_mol": -136}
{"reaction": "Nc1ccc(CO)cc1 + chlorine (ClCl) → Nc1ccc(CO)c(Cl)c1 + hydrogen chloride (Cl)", "type": "chlorination of the aromatic ring", "delta_h_kj_per_mol": -126}
{"reaction": "Nc1ccc(CO)cc1 + chlorine (ClCl) → Nc1ccc(C(O)Cl)cc1 + hydrogen chloride (Cl)", "type": "chlorination of a saturated carbon", "delta_h_kj_per_mol": -139}